Conformers of CCOC(=O)[C@]1(NO)SC[C@](N)(CO)[C@H]2CCOC[C@H]2S1 (calculated, isolated molecules, atoms numbered as in the SMILES, hydrogens last, ±0.4 kJ/mol):

| conformer | shape | relative energy (kJ/mol) |
| --- | --- | --- |
| 1 | C1-C2-O3-C4 -83°; C2-O3-C4-O5 1°; O3-C4-C6-N7 -160°; C4-C6-N7-O8 -77°; C6-N7-O8-H28 89°; C11 on C15 equatorial; S21 on C20 axial; hydrogen bond N7-H···O18 2.04 Å; hydrogen bond O8-H···O5 2.23 Å | 0.0 |
| 2 | C1-C2-O3-C4 179°; C2-O3-C4-O5 -2°; O3-C4-C6-N7 42°; C4-C6-N7-O8 -168°; C6-N7-O8-H28 -115°; C11 on C15 axial; S21 on C20 equatorial | 3.9 |
| 3 | C1-C2-O3-C4 -179°; C2-O3-C4-O5 -1°; O3-C4-C6-N7 -42°; C4-C6-N7-O8 -51°; C6-N7-O8-H28 -114°; C11 on C15 axial; S21 on C20 equatorial | 4.9 |
| 4 | C1-C2-O3-C4 81°; C2-O3-C4-O5 1°; O3-C4-C6-N7 -42°; C4-C6-N7-O8 -51°; C6-N7-O8-H28 -115°; C11 on C15 axial; S21 on C20 equatorial | 6.7 |
| 5 | C1-C2-O3-C4 179°; C2-O3-C4-O5 -1°; O3-C4-C6-N7 -27°; C4-C6-N7-O8 -58°; C6-N7-O8-H28 -99°; C11 on C15 axial; S21 on C20 equatorial | 7.2 |